Calculated bond strengths (gas phase, 298.15 K, from a machine-learned potential, ±2 kJ/mol):

**C1CSC2SCCC2C1**

| bond | radicals formed | bond dissociation enthalpy (kJ/mol) |
| --- | --- | --- |
| C-H | [CH]1CCSC2SCCC12 + [H] | 410.9 |
| C-H | [CH]1CSC2SCCCC12 + [H] | 409.4 |
| C-H | [CH]1CSC2SCCC2C1 + [H] | 407.8 |
| C-H | C1CSC2SCC[C]2C1 + [H] | 399.0 |
| C-H | [CH]1CCC2CCSC2S1 + [H] | 391.3 |
| C-H | [CH]1CC2CCCSC2S1 + [H] | 378.9 |
| C-H | C1CS[C]2SCCC2C1 + [H] | 359.5 |

**C1CSC2SCSC2C1**

| bond | radicals formed | bond dissociation enthalpy (kJ/mol) |
| --- | --- | --- |
| C-H | [CH]1CSC2SCSC2C1 + [H] | 412.1 |
| C-H | [CH]1CCSC2SCSC12 + [H] | 409.9 |
| C-H | [CH]1CCC2SCSC2S1 + [H] | 390.5 |
| C-H | C1CSC2SCS[C]2C1 + [H] | 372.0 |
| C-H | C1CS[C]2SCSC2C1 + [H] | 362.8 |
| C-H | [CH]1SC2CCCSC2S1 + [H] | 359.1 |